Enthalpies of isomers, calculated (isolated molecules, 298.15 K, ±0.4 kcal/mol)

**C12H9N5**

| isomer | enthalpy above the lowest of these (kcal/mol) |
| --- | --- |
| C(=N/c1cccc2cnccc12)/n1cnnc1 | 3.8 |
| C(=N\c1cccc2cnccc12)/n1cnnc1 | 0.0 |

**C5H7FO4**

| isomer | enthalpy above the lowest of these (kcal/mol) |
| --- | --- |
| O=C(CO)OC(=O)CCF | 1.3 |
| CC(=O)COC(=O)OCF | 0.0 |